Conformers, calculated (isolated molecules, atoms numbered as in the SMILES, hydrogens last, ±0.4 kJ/mol)

CC(C)C[C@@](C)(/C=C\c1cocn1)CSc1nc(S)n[nH]1

{"conformer": "1", "shape": "C1-C2-C4-C5 -61°; C2-C4-C5-C6 -50°; C4-C5-C7-C8 61°; C7-C8-C9-C10 178°; C4-C5-C14-S15 60°", "delta_e_kj_per_mol": 0.00}
{"conformer": "2", "shape": "C1-C2-C4-C5 151°; C2-C4-C5-C6 -177°; C4-C5-C7-C8 104°; C7-C8-C9-C10 -62°; C4-C5-C14-S15 172°", "delta_e_kj_per_mol": 2.04}
{"conformer": "3", "shape": "C1-C2-C4-C5 62°; C2-C4-C5-C6 -91°; C4-C5-C7-C8 79°; C7-C8-C9-C10 -48°; C4-C5-C14-S15 -179°", "delta_e_kj_per_mol": 4.53}
{"conformer": "4", "shape": "C1-C2-C4-C5 59°; C2-C4-C5-C6 -92°; C4-C5-C7-C8 59°; C7-C8-C9-C10 178°; C4-C5-C14-S15 177°", "delta_e_kj_per_mol": 6.16}
{"conformer": "5", "shape": "C1-C2-C4-C5 135°; C2-C4-C5-C6 -179°; C4-C5-C7-C8 -59°; C7-C8-C9-C10 176°; C4-C5-C14-S15 174°", "delta_e_kj_per_mol": 6.31}

CC(C)C[C@@](C)(CC#N)[C@@H]1O[C@H](OC(F)(F)F)c2nncnc2S1

{"conformer": "1", "shape": "C1-C2-C4-C5 -143°; C2-C4-C5-C6 -54°; C4-C5-C7-C8 62°; C4-C5-C10-O11 -174°; O11-C12-O13-C14 92°", "delta_e_kj_per_mol": 0.00}
{"conformer": "2", "shape": "C1-C2-C4-C5 -64°; C2-C4-C5-C6 -39°; C4-C5-C7-C8 65°; C4-C5-C10-O11 -171°; O11-C12-O13-C14 91°", "delta_e_kj_per_mol": 1.36}
{"conformer": "3", "shape": "C1-C2-C4-C5 -172°; C2-C4-C5-C6 41°; C4-C5-C7-C8 -67°; C4-C5-C10-O11 -63°; O11-C12-O13-C14 96°", "delta_e_kj_per_mol": 3.73}
{"conformer": "4", "shape": "C1-C2-C4-C5 -162°; C2-C4-C5-C6 173°; C4-C5-C7-C8 -51°; C4-C5-C10-O11 175°; O11-C12-O13-C14 95°", "delta_e_kj_per_mol": 4.49}
{"conformer": "5", "shape": "C1-C2-C4-C5 -139°; C2-C4-C5-C6 67°; C4-C5-C7-C8 71°; C4-C5-C10-O11 -162°; O11-C12-O13-C14 90°", "delta_e_kj_per_mol": 8.24}